**Proton affinities of COCC=COCC=O, calculated (isolated molecules, 298.15 K, ±0.5 kcal/mol)**

ion formed	atom	proton affinity (kcal/mol)
C[OH+]CC=COCC=O	O	215.2